# Isomers (computed, gas phase, 298.15 K)

## C7H11NO (±0.19 kcal/mol)

| isomer | relative enthalpy (kcal/mol) |
| --- | --- |
| C#CC/C=C\[C@H](O)CN | 2.4 |
| C#CC/C=C/[C@H](O)CN | 0.0 |

## C14H20N2O2 (±0.3 kcal/mol)

| isomer | relative enthalpy (kcal/mol) |
| --- | --- |
| O=C(N[C@H]1CCN1)[C@H]1CCCCc2occc2C1 | 3.0 |
| O=C(N[C@H]1CCN1)[C@@H]1CCCCc2occc2C1 | 0.0 |

## C7H9ClF2N4O (±0.2 kcal/mol)

| isomer | relative enthalpy (kcal/mol) |
| --- | --- |
| CN(O)/C=C/c1nc(N)c(Cl)n1C(F)F | 0.9 |
| CN(O)/C=C\c1nc(N)c(Cl)n1C(F)F | 0.0 |

## C11H20O2 (±0.2 kcal/mol)

| isomer | relative enthalpy (kcal/mol) |
| --- | --- |
| COC(OC)[C@H]1CC[C@@H]2CCC[C@H]21 | 9.9 |
| COC(OC)[C@H]1CC[C@H]2CCC[C@@H]21 | 8.4 |
| COC(OC)[C@H]1CC[C@H]2CCC[C@H]21 | 1.4 |
| COC(OC)[C@H]1CC[C@@H]2CCC[C@@H]21 | 0.0 |

## C10H10N2O3 (±0.2 kcal/mol)

| isomer | relative enthalpy (kcal/mol) |
| --- | --- |
| CC(=O)Nc1cccc(/C=C\[N+](=O)[O-])c1 | 5.7 |
| CC(=O)Nc1cccc(/C=C/[N+](=O)[O-])c1 | 0.0 |

## C10H17NSi (±0.5 kcal/mol)

| isomer | relative enthalpy (kcal/mol) |
| --- | --- |
| NC[C@H](C[SiH3])Cc1ccccc1 | 29.1 |
| Cc1ccc(C[SiH2]N(C)C)cc1 | 13.3 |
| CCC[Si](C)(C)c1ccncc1 | 4.1 |
| C[Si](C)(C)CNc1ccccc1 | 3.3 |
| C[Si](C)(C)[C@H](N)c1ccccc1 | 0.0 |

## C11H15N3O5S2 (±0.3 kcal/mol)

| isomer | relative enthalpy (kcal/mol) |
| --- | --- |
| O=C(O)N1[C@H](Sc2cnns2)CCC[C@]1(CCO)C(=O)O | 2.2 |
| O=C(O)N1[C@H](Sc2cnns2)CCC[C@@]1(CCO)C(=O)O | 0.0 |

## C8H7ClF3NOS (±0.2 kcal/mol)

| isomer | relative enthalpy (kcal/mol) |
| --- | --- |
| FC(F)(F)O[C@H]1Cc2scnc2[C@@H](Cl)C1 | 1.9 |
| FC(F)(F)O[C@H]1Cc2scnc2[C@H](Cl)C1 | 0.0 |